Bonds broken and formed (computed, isolated molecules, 298.15 K, bond dissociation enthalpies in kcal/mol, ±0.6 kcal/mol):

C=CNC(=S)Nc1ccc(Cl)cc1 + chlorine, ClCl → hydrogen chloride, Cl + C=CNC(=S)Nc1ccc(Cl)c(Cl)c1; broken H-C in C=CNC(=S)Nc1ccc(Cl)cc1 114.6, Cl-Cl in chlorine, ClCl 57.8; formed H-Cl in hydrogen chloride, Cl 103.0, C-Cl in C=CNC(=S)Nc1ccc(Cl)c(Cl)c1 96.0; ΔH 172.4 - 199.0 = -26.6 kcal/mol

C=CNC(N)=S + methane, C → C=CNC + NC=S; broken N-C in C=CNC(N)=S 77.4, C-H in methane, C 104.7; formed N-C in C=CNC 71.1, C-H in NC=S 92.4; ΔH 182.1 - 163.5 = 18.6 kcal/mol

CC#CNC(=S)NCc1ccccc1 + water, O → benzyl alcohol, OCc1ccccc1 + CC#CNC(N)=S; broken C-N in CC#CNC(=S)NCc1ccccc1 71.4, O-H in water, O 118.6; formed C-O in benzyl alcohol, OCc1ccccc1 81.3, N-H in CC#CNC(N)=S 99.3; ΔH 190.0 - 180.6 = 9.4 kcal/mol